Calculated proton affinities (gas phase, 298.15 K, ±0.02 eV)

**CN(C)C(O)C(=O)OCC(N)=O**

{"ion_formed": "C[NH+](C)C(O)C(=O)OCC(N)=O", "atom": "N", "proton_affinity_ev": 10.098}

**OCc1cc(S)cc(CO)c1**

{"ion_formed": "OCc1cc([SH2+])cc(CO)c1", "atom": "S", "proton_affinity_ev": 8.405}
{"ion_formed": "OCc1cc(S)cc(C[OH2+])c1", "atom": "O", "proton_affinity_ev": 8.362}

**NC(=O)c1cnccc1F**

{"ion_formed": "NC(=O)c1c[nH+]ccc1F", "atom": "N", "proton_affinity_ev": 9.431}
{"ion_formed": "NC(=[OH+])c1cnccc1F", "atom": "O", "proton_affinity_ev": 8.913}

**CN(CC#N)CS(=O)(=O)c1cc(F)cnn1**

{"ion_formed": "CN(CC#N)CS(=O)(=O)c1cc(F)cn[nH+]1", "atom": "N", "proton_affinity_ev": 9.289}
{"ion_formed": "C[NH+](CC#N)CS(=O)(=O)c1cc(F)cnn1", "atom": "N", "proton_affinity_ev": 9.196}
{"ion_formed": "CN(CC#N)CS(=O)(=O)c1cc(F)c[nH+]n1", "atom": "N", "proton_affinity_ev": 9.149}
{"ion_formed": "CN(CC#N)CS(=O)(=[OH+])c1cc(F)cnn1", "atom": "O", "proton_affinity_ev": 8.445}
{"ion_formed": "CN(CC#[NH+])CS(=O)(=O)c1cc(F)cnn1", "atom": "N", "proton_affinity_ev": 8.260}